## Geometry and vibrations of C=C[C@@H](c1ccc(N)cc1)[S@@](C)=O, C10H13NOS (computed, isolated molecules, Å, at the energy minimum)

Harmonic vibrations (cm^-1): 48, 54, 71, 83, 138, 170, 198, 225, 264, 283, 286, 340, 362, 384, 414, 419, 436, 534, 543, 611, 635, 650, 697, 725, 766, 812, 830, 848, 865, 939, 941, 949, 953, 972, 983, 1013, 1034, 1090, 1104, 1140, 1152, 1186, 1204, 1226, 1285, 1308, 1324, 1327, 1345, 1364, 1449, 1458, 1468, 1474, 1557, 1630, 1656, 1674, 1686, 3041, 3049, 3145, 3147, 3159, 3162, 3174, 3178, 3181, 3210, 3240, 3567, 3670
Zero-point energy: 5.735 eV
Entropy at 298.15 K (vibrations below 60 cm^-1 counted as 60): 483.6 J/(mol K)
Rotational constants (GHz): 1.192, 0.445, 0.399

26
C10H13NOS
C -0.659 -0.396 1.021
C 0.410 2.497 0.829
S -1.329 2.057 -1.164
H -0.505 0.762 -2.996
H -1.372 0.269 1.487
H 1.829 -0.422 -1.266
H 1.017 1.740 -1.066
C -1.395 0.728 -2.368
N 0.169 -3.999 1.021
O -2.440 1.813 -0.212
H 1.034 -4.487 0.866
H -2.284 0.909 -2.968
H -0.284 2.380 1.652
C 1.336 3.453 0.861
H -1.381 -2.117 2.070
H 1.816 -2.810 -0.692
H -1.471 -0.223 -1.845
C 0.220 -2.633 0.736
C 1.120 -2.137 -0.209
C -0.670 -1.745 1.343
C 0.242 1.551 -0.318
H 1.422 4.121 1.706
C 1.122 -0.787 -0.531
H -0.217 -4.217 1.925
C 0.239 0.105 0.075
H 2.033 3.589 0.045